## Computed reaction enthalpies from bond strengths (isolated molecules, 298.15 K, bond dissociation enthalpies in kcal/mol, from a machine-learned potential, ±0.6 kcal/mol)

NC(=O)CC(=O)Cc1ccc(N)cc1 + water (O) → NC(=O)CC(=O)C(O)c1ccc(N)cc1 + hydrogen ([H][H]); broken C-H in NC(=O)CC(=O)Cc1ccc(N)cc1 80.5, O-H in water (O) 118.6; formed C-O in NC(=O)CC(=O)C(O)c1ccc(N)cc1 77.1, H-H in hydrogen ([H][H]) 104.1; ΔH 199.1 - 181.2 = 17.9 kcal/mol

NCC(=O)CCc1ccccc1 + chlorine (ClCl) → O=C(Cl)CCc1ccccc1 + NCCl; broken C-C in NCC(=O)CCc1ccccc1 77.7, Cl-Cl in chlorine (ClCl) 57.8; formed C-Cl in O=C(Cl)CCc1ccccc1 84.4, C-Cl in NCCl 81.9; ΔH 135.5 - 166.3 = -30.8 kcal/mol

NCC(=O)COC(F)(F)F + bromine (BrBr) → NBr + O=C(CBr)COC(F)(F)F; broken N-C in NCC(=O)COC(F)(F)F 79.6, Br-Br in bromine (BrBr) 46.0; formed N-Br in NBr 52.1, C-Br in O=C(CBr)COC(F)(F)F 61.1; ΔH 125.6 - 113.2 = 12.4 kcal/mol